# Conformers, calculated (isolated molecules, atoms numbered as in the SMILES, hydrogens last, from a machine-learned potential, ±0.4 kJ/mol)

## COC(=O)N1C[C@@H](O)CC1=O

conformer  shape                                                  relative energy (kJ/mol)
1          C1-O2-C3-O4 0°; O2-C3-N5-C6 -179°; C6-C7-O8-H18 -62°   0.00
2          C1-O2-C3-O4 1°; O2-C3-N5-C6 -178°; C6-C7-O8-H18 171°   0.55
3          C1-O2-C3-O4 -1°; O2-C3-N5-C6 180°; C6-C7-O8-H18 -74°   3.28
4          C1-O2-C3-O4 -1°; O2-C3-N5-C6 180°; C6-C7-O8-H18 -170°  3.31
5          C1-O2-C3-O4 1°; O2-C3-N5-C6 -180°; C6-C7-O8-H18 1°     6.05

## COC(=O)N1C[C@@H](OC(C)=O)CC1=O

conformer  shape                                                                    relative energy (kJ/mol)
1          C1-O2-C3-O4 1°; O2-C3-N5-C6 -178°; C6-C7-O8-C9 -79°; C7-O8-C9-C10 -180°  0.00
2          C1-O2-C3-O4 0°; O2-C3-N5-C6 180°; C6-C7-O8-C9 -169°; C7-O8-C9-C10 180°   4.23
3          C1-O2-C3-O4 -1°; O2-C3-N5-C6 179°; C6-C7-O8-C9 -74°; C7-O8-C9-C10 -180°  4.46
4          C1-O2-C3-O4 0°; O2-C3-N5-C6 0°; C6-C7-O8-C9 -78°; C7-O8-C9-C10 -180°     6.48

## CO[C@@H]1CC(=O)N(C(=O)O)C1

conformer  shape                                                                                     relative energy (kJ/mol)
1          C1-O2-C3-C4 -169°; C5-N7-C8-O9 179°; N7-C8-O10-H18 1°; hydrogen bond O10-H···O6 1.70 Å    0.00
2          C1-O2-C3-C4 -79°; C5-N7-C8-O9 177°; N7-C8-O10-H18 1°; hydrogen bond O10-H···O6 1.71 Å     1.60
3          C1-O2-C3-C4 -174°; C5-N7-C8-O9 -177°; N7-C8-O10-H18 -1°; hydrogen bond O10-H···O6 1.70 Å  3.44
4          C1-O2-C3-C4 -72°; C5-N7-C8-O9 -178°; N7-C8-O10-H18 -1°; hydrogen bond O10-H···O6 1.71 Å   3.61
5          C1-O2-C3-C4 60°; C5-N7-C8-O9 179°; N7-C8-O10-H18 0°; hydrogen bond O10-H···O6 1.70 Å      7.40